# Computed electron affinities of radicals (isolated molecules, 298.15 K, machine-learned potential, ±3 kJ/mol)

radical,anion,electron affinity (kJ/mol)
CC[N]C12CCCC1OC(OC(F)(F)F)C2,CC[N-]C12CCCC1OC(OC(F)(F)F)C2,130.9